Reaction enthalpies from bond strengths, computed (isolated molecules, 298.15 K, bond dissociation enthalpies in kJ/mol, ±2 kJ/mol)

C#CC=CC(=O)CSC + Br -> CSCBr + C#CC=CC=O; broken C-C in C#CC=CC(=O)CSC 322, Br-H in Br 365; formed C-Br in CSCBr 262, C-H in C#CC=CC=O 379; ΔH 687 - 641 = 46 kJ/mol

NCc1cc(CF)on1 + S -> NCS + FCc1ccno1; broken C-C in NCc1cc(CF)on1 424, S-H in S 380; formed C-S in NCS 289, C-H in FCc1ccno1 489; ΔH 804 - 778 = 26 kJ/mol

[SiH3]CC1CC1 + CCl -> CC1CC1 + [SiH3]CCl; broken C-C in [SiH3]CC1CC1 400, C-Cl in CCl 350; formed C-C in CC1CC1 412, C-Cl in [SiH3]CCl 335; ΔH 750 - 747 = 3 kJ/mol

FC(F)(F)c1ccc(-c2cnco2)cc1 + S -> Sc1cnco1 + FC(F)(F)c1ccccc1; broken C-C in FC(F)(F)c1ccc(-c2cnco2)cc1 539, S-H in S 380; formed C-S in Sc1cnco1 401, C-H in FC(F)(F)c1ccccc1 473; ΔH 919 - 874 = 45 kJ/mol

COCS(=O)(=O)NCCc1ccccc1 + O -> O=S(=O)(CO)NCCc1ccccc1 + CO; broken C-O in COCS(=O)(=O)NCCc1ccccc1 360, O-H in O 496; formed C-O in O=S(=O)(CO)NCCc1ccccc1 403, O-H in CO 438; ΔH 856 - 841 = 15 kJ/mol